Reaction enthalpies from bond strengths (computed, gas phase, 298.15 K, bond dissociation enthalpies in kcal/mol, from a machine-learned potential, ±0.5 kcal/mol)

OCc1cncc(Br)c1 + OO -> O + OC(O)c1cncc(Br)c1; broken H-C in OCc1cncc(Br)c1 82.6, O-O in OO 50.1; formed H-O in O 118.6, C-O in OC(O)c1cncc(Br)c1 86.4; ΔH 132.7 - 205.0 = -72.3 kcal/mol

CC(=O)C=C(CC(C)=O)C1CC1 + Cl -> CC(=O)Cl + C=C(CC(C)=O)C1CC1; broken C-C in CC(=O)C=C(CC(C)=O)C1CC1 98.5, Cl-H in Cl 103.0; formed C-Cl in CC(=O)Cl 84.2, C-H in C=C(CC(C)=O)C1CC1 112.1; ΔH 201.5 - 196.3 = 5.2 kcal/mol

CC(C)(C)n1cccn1 + Cl -> CC(C)(C)Cl + c1cn[nH]c1; broken C-N in CC(C)(C)n1cccn1 95.6, Cl-H in Cl 103.0; formed C-Cl in CC(C)(C)Cl 85.4, N-H in c1cn[nH]c1 108.9; ΔH 198.6 - 194.3 = 4.3 kcal/mol

COC(=O)CSCCO + F -> COC(=O)CF + OCCS; broken C-S in COC(=O)CSCCO 70.0, F-H in F 136.3; formed C-F in COC(=O)CF 104.2, S-H in OCCS 87.3; ΔH 206.3 - 191.5 = 14.8 kcal/mol